**Enthalpies of homolysis of CNC(=O)C(N)C1CO1, calculated (gas phase, 298.15 K, ±2 kJ/mol)**

| bond | radicals formed | enthalpy of homolysis (kJ/mol) |
| --- | --- | --- |
| N-H | C[N]C(=O)C(N)C1CO1 + hydrogen atom, [H] | 463.5 |
| C-H | CNC(=O)C(N)C1[CH]O1 + hydrogen atom, [H] | 439.9 |
| C-H | CNC(=O)C(N)[C]1CO1 + hydrogen atom, [H] | 434.4 |
| N-H | CNC(=O)C([NH])C1CO1 + hydrogen atom, [H] | 420.9 |
| C-N | C[NH] + NC([C]=O)C1CO1 | 413.9 |
| C-N | methyl radical, [CH3] + [NH]C(=O)C(N)C1CO1 | 410.8 |
| C-H | [CH2]NC(=O)C(N)C1CO1 + hydrogen atom, [H] | 390.2 |
| C-H | CNC(=O)[C](N)C1CO1 + hydrogen atom, [H] | 343.8 |
| C-N | CNC(=O)[CH]C1CO1 + amino radical, [NH2] | 343.4 |
| C-C | CNC(=O)[CH]N + [CH]1CO1 | 339.4 |
| C-C | CN[C]=O + N[CH]C1CO1 | 333.3 |